# Calculated electron affinities of radicals (gas phase, 298.15 K, ±0.5 kcal/mol)

radical	anion	electron affinity (kcal/mol)
[CH2]C(=O)C(N)C(=O)OCC(=O)O	[CH2-]C(=O)C(N)C(=O)OCC(=O)O	58.3
CC(=O)[C](N)C(=O)OCC(=O)O	CC(=O)[C-](N)C(=O)OCC(=O)O	46.3
CC(=O)C([NH])C(=O)OCC(=O)O	CC(=O)C([NH-])C(=O)OCC(=O)O	39.7
CC(=O)C(N)C(=O)O[CH]C(=O)O	CC(=O)C(N)C(=O)O[CH-]C(=O)O	53.7
CC(=O)C(N)C(=O)OCC([O])=O	CC(=O)C(N)C(=O)OCC(=O)[O-]	99.1